Conformers, computed (isolated molecules, atoms numbered as in the SMILES, hydrogens last, machine-learned potential, ±0.004 eV):

N#CC/C=C(\O)CCO:

conformer: shape | energy above the lowest (eV)
1: C2-C3-C4-C5 -121°; C4-C5-O6-H13 165°; C4-C5-C7-C8 -124°; C5-C7-C8-O9 -67°; C7-C8-O9-H18 170°; hydrogen bond O6-H···O9 1.88 Å | 0.000
2: C2-C3-C4-C5 -123°; C4-C5-O6-H13 -168°; C4-C5-C7-C8 127°; C5-C7-C8-O9 67°; C7-C8-O9-H18 -172°; hydrogen bond O6-H···O9 1.88 Å | 0.014

NC(=O)C(=O)CC(=O)c1ccc(F)cc1:

1: H16-N1-C2-O3 -2°; N1-C2-C4-O5 10°; C2-C4-C6-C7 72°; C4-C6-C7-O8 8°; C6-C7-C9-C10 178° | 0.000
2: H16-N1-C2-O3 1°; N1-C2-C4-O5 -6°; C2-C4-C6-C7 -61°; C4-C6-C7-O8 -42°; C6-C7-C9-C10 -23° | 0.027

CC(=O)O[C@@H]1C=CCC[C@@H]1CC(=O)O:

1: C1-C2-O4-C5 179°; C2-O4-C5-C6 -78°; C9-C10-C11-C12 72°; C10-C11-C12-O13 13°; C11-C12-O14-H28 -178° | 0.000
2: C1-C2-O4-C5 -178°; C2-O4-C5-C6 -76°; C9-C10-C11-C12 174°; C10-C11-C12-O13 -20°; C11-C12-O14-H28 177° | 0.010
3: C1-C2-O4-C5 -171°; C2-O4-C5-C6 -89°; C9-C10-C11-C12 -173°; C10-C11-C12-O13 115°; C11-C12-O14-H28 178° | 0.011
4: C1-C2-O4-C5 -180°; C2-O4-C5-C6 -133°; C9-C10-C11-C12 71°; C10-C11-C12-O13 14°; C11-C12-O14-H28 -178° | 0.013
5: C1-C2-O4-C5 178°; C2-O4-C5-C6 -77°; C9-C10-C11-C12 63°; C10-C11-C12-O13 -116°; C11-C12-O14-H28 -180° | 0.039